## Vibrations (calculated, gas phase, harmonic)

### CC#C[C@H]1N[C@H]1C(F)(F)F, C6H6F3N

Harmonic vibrations (cm^-1): 13, 43, 68, 122, 182, 236, 282, 313, 376, 416, 502, 514, 534, 615, 678, 750, 807, 875, 910, 1056, 1057, 1068, 1096, 1136, 1170, 1206, 1217, 1236, 1295, 1319, 1416, 1424, 1471, 1490, 1492, 2324, 3051, 3128, 3128, 3171, 3182, 3504
Zero-point energy: 3.092 eV
Entropy at 298.15 K (vibrations below 60 cm^-1 counted as 60): 417.7 J/(mol K)
Rotational constants (GHz): 2.182, 0.895, 0.747

### CC#C[C@H]1N[C@@H]1C(F)(F)F, C6H6F3N

Harmonic vibrations (cm^-1): 3, 57, 70, 100, 178, 222, 272, 317, 363, 424, 463, 513, 555, 580, 683, 760, 838, 897, 932, 1025, 1056, 1058, 1090, 1141, 1158, 1202, 1220, 1238, 1277, 1322, 1376, 1421, 1491, 1492, 1510, 2321, 3052, 3128, 3130, 3184, 3188, 3525
Zero-point energy: 3.089 eV
Entropy at 298.15 K (vibrations below 60 cm^-1 counted as 60): 421.8 J/(mol K)
Rotational constants (GHz): 3.356, 0.572, 0.550